## Computed heats of reaction (gas phase, 298.15 K, ±0.8 kcal/mol)

reaction: type | ΔH (kcal/mol) | ΔG (kcal/mol)
CSC1CCC(C#N)C1 + chlorine, ClCl = CSC1(Cl)CCC(C#N)C1 + hydrogen chloride, Cl: chlorination of a saturated carbon | -31.3 | -30.5
CSC1CCC(C#N)C1 + hydrogen peroxide, OO = CS(=O)C1CCC(C#N)C1 + water, O: oxidation of the sulfur atom with hydrogen peroxide | -54.2 | -52.3
O=C(OC[N+](=O)[O-])c1cccc(F)c1 + nitric acid, O[N+](=O)[O-] = O=C(OC[N+](=O)[O-])c1ccc([N+](=O)[O-])c(F)c1 + water, O: nitration of the aromatic ring with nitric acid | -21.3 | -19.8
O=C(OC[N+](=O)[O-])c1cccc(F)c1 + water, O = O=C(O)c1cccc(F)c1 + O=[N+]([O-])CO: hydrolysis of the C(=O)-O bond | -0.3 | -2.4
C=Cc1cc2csnc2cc1C(N)=O + water, O = C=Cc1cc2csnc2cc1C(=O)O + ammonia, N: hydrolysis of the C(=O)-N bond | 1.5 | 1.9
C=Cc1cc2csnc2cc1C(N)=O + nitric acid, O[N+](=O)[O-] = C=Cc1cc2c([N+](=O)[O-])snc2cc1C(N)=O + water, O: nitration of the aromatic ring with nitric acid | -23.7 | -22.3